Conformers of CC(=O)[C@H]1CC[C@@H](C(=O)O)C[C@@H]1N(C)C (computed, isolated molecules, atoms numbered as in the SMILES, hydrogens last, from a machine-learned potential, ±0.1 kcal/mol):

conformer: shape | energy above the lowest (kcal/mol)
1: C1-C2-C4-C5 -75°; C6-C7-C8-O9 130°; C7-C8-O10-H25 -178°; C11-C12-N13-C14 70°; C2 on C4 equatorial; C8 on C7 axial; N13 on C12 equatorial | 0.00
2: C1-C2-C4-C5 -74°; C6-C7-C8-O9 -6°; C7-C8-O10-H25 178°; C11-C12-N13-C14 69°; C2 on C4 equatorial; C8 on C7 axial; N13 on C12 equatorial | 0.10
3: C1-C2-C4-C5 129°; C6-C7-C8-O9 137°; C7-C8-O10-H25 -178°; C11-C12-N13-C14 -49°; C2 on C4 equatorial; C8 on C7 axial; N13 on C12 equatorial | 0.22
4: C1-C2-C4-C5 126°; C6-C7-C8-O9 -17°; C7-C8-O10-H25 178°; C11-C12-N13-C14 -49°; C2 on C4 equatorial; C8 on C7 axial; N13 on C12 equatorial | 0.53
5: C1-C2-C4-C5 47°; C6-C7-C8-O9 -144°; C7-C8-O10-H25 177°; C11-C12-N13-C14 176°; C2 on C4 axial; C8 on C7 equatorial; N13 on C12 axial | 2.58